Geometry (calculated, gas phase, Å, at the energy minimum)

**CN[C@H]1CC[C@H]2C[C@@H](/C=N/O)SC[C@@H]2O1, C10H18N2O2S**

Rotational constants (GHz): 1.244, 0.254, 0.229

33
C10H18N2O2S
C 1.97 1.70 -0.27
H -0.02 -0.97 -0.92
N 3.94 2.97 0.17
H 1.52 2.68 -0.07
C -2.43 -1.10 0.18
H -3.55 -2.94 -1.42
C -2.06 -0.69 1.60
H -0.04 -1.44 1.61
H 5.58 3.79 0.48
C -0.07 0.48 0.66
H -2.42 -1.44 2.30
H -2.07 -2.37 -2.20
C -0.51 -0.01 -0.72
N -1.94 -2.42 -0.12
C 1.44 0.67 0.73
C -2.46 -2.96 -1.37
H -3.52 -1.03 0.03
H -0.31 -0.10 2.72
H 1.94 -0.29 0.54
H 4.09 0.98 -0.34
H -0.52 0.61 -2.77
C -0.56 -0.48 1.73
H -2.58 0.24 1.82
C -0.17 0.98 -1.81
H -0.55 1.45 0.81
O -1.92 -0.17 -0.77
O 5.34 2.89 0.25
S 1.61 1.22 -1.98
H -0.66 1.93 -1.61
H 1.72 0.99 1.74
C 3.45 1.84 -0.15
H -2.15 -3.04 0.65
H -2.12 -3.98 -1.49

**CN[C@H]1CC[C@@H]2C[C@H](/C=N/O)SC[C@@H]2O1, C10H18N2O2S**

Rotational constants (GHz): 1.341, 0.245, 0.223

33
C10H18N2O2S
S 0.05 -2.26 -1.71
C -0.21 2.50 0.10
H -2.22 1.85 0.52
O 1.93 -5.72 0.88
H -0.13 -1.88 1.99
C -0.84 0.67 1.66
C 0.02 -2.76 0.05
H -0.94 -3.25 0.21
H 1.56 -6.56 1.15
N -0.82 3.20 -1.01
H -1.60 3.75 -0.68
C 0.15 -1.55 0.98
H 2.14 -3.48 0.16
H 1.72 -0.64 -1.08
H -1.53 0.33 2.43
C -1.28 1.99 1.06
H -0.40 4.50 -2.59
N 0.78 -4.93 0.69
C 1.10 -3.76 0.31
H 0.86 -0.22 -2.55
C -0.19 0.29 -0.73
C 0.73 -0.60 -1.54
H -1.02 0.61 -1.36
H 0.60 4.79 -1.15
H 0.89 3.38 -2.17
H 0.14 0.80 2.14
H 0.51 3.13 0.63
C 0.12 4.02 -1.76
O 0.59 1.44 -0.39
C -0.72 -0.38 0.55
H -1.73 -0.76 0.33
H -1.46 2.74 1.84
H 1.19 -1.23 1.04

**C#C[C@H]1NCC[C@H](C(=O)Cc2ccc(CC(O)(O)F)cc2)S1, C16H18FNO3S**

Rotational constants (GHz): 0.475, 0.184, 0.159

40
C16H18FNO3S
H -0.08 -2.36 4.15
H 1.16 -2.27 2.06
H -3.10 -0.10 1.58
O -1.33 -2.76 1.97
C -1.20 -1.44 -0.92
H 2.34 0.26 2.93
H -1.12 -2.47 -0.58
C -1.42 1.18 -1.79
C 0.08 0.71 -3.77
C -2.06 0.78 -0.63
C -1.96 -0.53 -0.18
C 1.92 2.47 0.20
H 0.40 -0.16 -4.34
C 1.43 -1.58 2.86
C -1.61 -1.58 2.05
C 1.50 1.49 0.77
H 1.89 1.01 -1.73
H 2.28 3.32 -0.31
H 0.53 -0.78 4.65
C 0.24 -1.38 3.79
C -2.63 -0.96 1.11
C 0.96 0.33 1.46
H 0.55 -0.37 0.73
H -2.63 1.50 -0.06
H -1.50 2.21 -2.12
H 2.25 -2.04 3.41
H -3.38 -1.72 0.92
H 2.86 2.06 -4.47
C -0.55 -1.03 -2.08
O 2.24 0.93 -2.63
H -1.72 -0.47 3.84
C -0.94 -0.70 3.11
C -0.64 0.28 -2.53
N 1.95 -0.37 2.23
F 0.96 2.74 -2.92
C 1.34 1.52 -3.49
S -0.48 0.94 2.46
H -0.55 1.33 -4.41
H 0.04 -1.75 -2.63
O 1.97 1.76 -4.68

**CN(C)c1cccc(/C=C\CCN)c1, C12H18N2**

Rotational constants (GHz): 0.923, 0.496, 0.341

32
C12H18N2
C -1.29 -1.30 -1.80
H 3.29 1.12 2.89
H -0.47 0.03 0.41
H -3.27 2.28 0.06
H -3.36 0.65 1.78
H -2.76 -0.49 0.80
H -1.33 1.34 -1.15
N 1.94 0.63 1.40
C -2.32 -0.44 -1.82
H -1.47 -2.28 -2.23
C 0.09 -1.08 -1.33
H 4.03 0.78 1.34
H -4.27 0.93 -0.46
C 3.24 0.47 2.02
H -3.26 -0.81 -2.23
H 0.00 1.31 1.86
H 3.44 -0.56 2.33
H 0.49 -0.13 2.77
C 2.44 -1.46 -1.62
H 3.26 -1.89 -2.17
N -2.75 0.50 0.99
C 0.36 -0.35 -0.17
C 2.72 -0.72 -0.48
H 3.75 -0.60 -0.17
C 0.85 0.82 2.34
C 1.68 -0.14 0.27
H -2.71 1.60 -2.21
H 1.19 1.46 3.14
C -3.25 1.22 -0.18
H 0.93 -2.23 -2.94
C -2.33 0.99 -1.38
C 1.14 -1.65 -2.05

**NCC/C=C\CCO, C6H13NO**

Rotational constants (GHz): 3.588, 1.000, 0.950

21
C6H13NO
H -2.40 -0.66 0.49
H -2.24 0.97 2.34
H -2.88 1.73 0.88
H 2.26 0.86 -0.21
C -1.57 0.05 0.51
C -0.37 -0.60 1.12
H 2.29 -0.16 -2.41
O -1.00 2.28 1.32
N 0.74 -1.51 -2.18
H 0.64 0.94 -0.88
H 0.06 -0.91 -2.63
H -1.38 0.37 -0.52
C 1.40 0.26 -0.50
C -2.00 1.27 1.32
H 0.24 -2.00 -1.45
H 2.57 -1.40 -1.22
H -0.18 1.87 1.61
C 1.82 -0.72 -1.61
H 1.66 -1.00 1.28
H -0.56 -1.18 2.01
C 0.90 -0.48 0.71

**CC(=O)OCNCO, C4H9NO3**

Rotational constants (GHz): 3.946, 1.157, 0.948

17
C4H9NO3
H 0.72 1.99 0.15
C -0.88 0.41 1.49
C 0.87 0.93 -0.02
O -0.31 1.06 2.33
H -2.49 -0.22 2.72
H -2.93 0.16 1.04
H -2.09 -1.34 1.39
H 1.60 0.54 0.69
C -2.19 -0.30 1.68
O -0.40 0.24 0.24
H 2.14 -0.72 -2.62
C 1.56 -0.68 -1.70
O 0.40 -1.46 -1.95
H -0.18 -1.34 -1.20
H 0.73 1.15 -2.03
H 2.15 -1.11 -0.89
N 1.30 0.69 -1.35